# Calculated conformers of C#CC[C@H]1C=COC1 (isolated molecules, atoms numbered as in the SMILES, hydrogens last, machine-learned potential, ±0.4 kJ/mol)

conformer,shape,energy above the lowest (kJ/mol)
1,C2-C3-C4-C5 -178°,0.0
2,C2-C3-C4-C5 64°,2.0
3,C2-C3-C4-C5 -61°,4.7